Calculated isomers (gas phase, 298.15 K):

**C6H15NOSi2 (±0.02 eV)**

{"isomer": "C[Si](C)(C)[SiH2]OCCC#N", "delta_h_relative_to_the_lowest_isomer_listed_ev": 0.000}
{"isomer": "C[Si](C)(C)[C@H]1C(=O)N[C@@H]1[SiH3]", "delta_h_relative_to_the_lowest_isomer_listed_ev": 0.725}
{"isomer": "C[Si](C)(C)CC(=O)/N=C\\[SiH3]", "delta_h_relative_to_the_lowest_isomer_listed_ev": 0.867}
{"isomer": "C[Si](C)(C)[C@H]1NC(=O)[C@@H]1[SiH3]", "delta_h_relative_to_the_lowest_isomer_listed_ev": 0.762}
{"isomer": "C[Si](C)(C)C[C@](O)([SiH3])C#N", "delta_h_relative_to_the_lowest_isomer_listed_ev": 1.010}

**C11H14 (±0.009 eV)**

{"isomer": "CC#C/C(=C/C1CC1)C1CC1", "delta_h_relative_to_the_lowest_isomer_listed_ev": 0.059}
{"isomer": "CC#C/C(=C\\C1CC1)C1CC1", "delta_h_relative_to_the_lowest_isomer_listed_ev": 0.000}

**C11H11ClF5NO2S2 (±0.014 eV)**

{"isomer": "OCC[C@H]1[C@H](C(F)F)S[C@H](C(F)(F)F)[C@@]1(Cl)Sc1ccon1", "delta_h_relative_to_the_lowest_isomer_listed_ev": 0.064}
{"isomer": "OCC[C@H]1[C@H](C(F)F)S[C@@H](C(F)(F)F)[C@]1(Cl)Sc1ccon1", "delta_h_relative_to_the_lowest_isomer_listed_ev": 0.039}
{"isomer": "OCC[C@H]1[C@@H](C(F)F)S[C@H](C(F)(F)F)[C@]1(Cl)Sc1ccon1", "delta_h_relative_to_the_lowest_isomer_listed_ev": 0.182}
{"isomer": "OCC[C@H]1[C@H](C(F)F)S[C@H](C(F)(F)F)[C@]1(Cl)Sc1ccon1", "delta_h_relative_to_the_lowest_isomer_listed_ev": 0.000}

**C7H13NO4S (±0.01 eV)**

{"isomer": "CC(C)/C=N/OC(=O)CS(C)(=O)=O", "delta_h_relative_to_the_lowest_isomer_listed_ev": 0.000}
{"isomer": "CC(C)/C=N\\OC(=O)CS(C)(=O)=O", "delta_h_relative_to_the_lowest_isomer_listed_ev": 0.013}

**C8H9NO (±0.009 eV)**

{"isomer": "N#C/C=C/C(=O)CC1CC1", "delta_h_relative_to_the_lowest_isomer_listed_ev": 0.000}
{"isomer": "N#C/C=C\\C(=O)CC1CC1", "delta_h_relative_to_the_lowest_isomer_listed_ev": 0.071}

**C11H18F3NO2S (±0.012 eV)**

{"isomer": "CO[C@H]1CSC[C@@H](CCNC(C)=O)[C@H]1C(F)(F)F", "delta_h_relative_to_the_lowest_isomer_listed_ev": 0.072}
{"isomer": "CO[C@H]1CSC[C@H](CCNC(C)=O)[C@@H]1C(F)(F)F", "delta_h_relative_to_the_lowest_isomer_listed_ev": 0.000}
{"isomer": "CO[C@H]1CSC[C@H](CCNC(C)=O)[C@H]1C(F)(F)F", "delta_h_relative_to_the_lowest_isomer_listed_ev": 0.078}
{"isomer": "CO[C@H]1CSC[C@@H](CCNC(C)=O)[C@@H]1C(F)(F)F", "delta_h_relative_to_the_lowest_isomer_listed_ev": 0.026}

**C11H9NO (±0.01 eV)**

{"isomer": "C=C[C@H]1O[C@@H]1c1ccc(C#N)cc1", "delta_h_relative_to_the_lowest_isomer_listed_ev": 0.000}
{"isomer": "C=C[C@H]1O[C@H]1c1ccc(C#N)cc1", "delta_h_relative_to_the_lowest_isomer_listed_ev": 0.035}

**C10H12N2O (±0.02 eV)**

{"isomer": "C=Cc1cccc(NC(=O)CN)c1", "delta_h_relative_to_the_lowest_isomer_listed_ev": 0.347}
{"isomer": "C=CCNC(=O)c1cccc(N)c1", "delta_h_relative_to_the_lowest_isomer_listed_ev": 0.378}
{"isomer": "NC(=O)C/C=C/c1cccc(N)c1", "delta_h_relative_to_the_lowest_isomer_listed_ev": 0.000}
{"isomer": "NC/C=C/c1cccc(C(N)=O)c1", "delta_h_relative_to_the_lowest_isomer_listed_ev": 0.250}
{"isomer": "C=Cc1cccc(C(=O)NCN)c1", "delta_h_relative_to_the_lowest_isomer_listed_ev": 0.350}